Computed electron affinities of radicals (gas phase, 298.15 K, ±1.8 kJ/mol):

radical: anion, electron affinity (kJ/mol)
[SiH3]C1=N[N]C=C1: [SiH3]c1cc[n-]n1, 315